Conformers (computed, isolated molecules, atoms numbered as in the SMILES, hydrogens last, ±0.1 kcal/mol):

CSCNC(=O)CCl

{"conformer": "1", "shape": "C1-S2-C3-N4 65°; S2-C3-N4-C5 -107°; C3-N4-C5-O6 -4°; N4-C5-C7-Cl8 -5°", "relative_energy_kcal_per_mol": 0.00}
{"conformer": "2", "shape": "C1-S2-C3-N4 173°; S2-C3-N4-C5 105°; C3-N4-C5-O6 5°; N4-C5-C7-Cl8 -2°", "relative_energy_kcal_per_mol": 2.78}
{"conformer": "3", "shape": "C1-S2-C3-N4 -62°; S2-C3-N4-C5 -72°; C3-N4-C5-O6 168°; N4-C5-C7-Cl8 -68°", "relative_energy_kcal_per_mol": 5.26}
{"conformer": "4", "shape": "C1-S2-C3-N4 178°; S2-C3-N4-C5 -80°; C3-N4-C5-O6 171°; N4-C5-C7-Cl8 -72°", "relative_energy_kcal_per_mol": 6.45}

C#Cc1ncccc1/C=C/[C@@H]1CC[C@@H]2CNCC[C@H]2O1

{"conformer": "1", "shape": "C7-C8-C9-C10 -31°; C9-C10-C11-C12 141°; C10 on C11 axial; C15 on C14 equatorial; C18 on C19 equatorial; C13 on C14 equatorial; O20 on C19 equatorial", "relative_energy_kcal_per_mol": 0.00}
{"conformer": "2", "shape": "C7-C8-C9-C10 27°; C9-C10-C11-C12 -13°; C10 on C11 axial; C15 on C14 equatorial; C18 on C19 equatorial; C13 on C14 equatorial; O20 on C19 equatorial", "relative_energy_kcal_per_mol": 0.16}
{"conformer": "3", "shape": "C7-C8-C9-C10 15°; C9-C10-C11-C12 142°; C10 on C11 axial; C15 on C14 equatorial; C18 on C19 equatorial; C13 on C14 equatorial; O20 on C19 equatorial", "relative_energy_kcal_per_mol": 0.65}
{"conformer": "4", "shape": "C7-C8-C9-C10 27°; C9-C10-C11-C12 -114°; C10 on C11 axial; C15 on C14 equatorial; C18 on C19 equatorial; C13 on C14 equatorial; O20 on C19 equatorial", "relative_energy_kcal_per_mol": 1.74}
{"conformer": "5", "shape": "C7-C8-C9-C10 -23°; C9-C10-C11-C12 -122°; C10 on C11 axial; C15 on C14 equatorial; C18 on C19 equatorial; C13 on C14 equatorial; O20 on C19 equatorial", "relative_energy_kcal_per_mol": 1.77}

C#Cc1ncccc1/C=C/[C@@H]1CC[C@H]2CNCC[C@@H]2O1

{"conformer": "1", "shape": "C7-C8-C9-C10 24°; C9-C10-C11-C12 123°; C10 on C11 equatorial; C15 on C14 equatorial; C18 on C19 equatorial; C13 on C14 equatorial; O20 on C19 equatorial", "relative_energy_kcal_per_mol": 0.00}
{"conformer": "2", "shape": "C7-C8-C9-C10 -24°; C9-C10-C11-C12 -13°; C10 on C11 equatorial; C15 on C14 equatorial; C18 on C19 equatorial; C13 on C14 equatorial; O20 on C19 equatorial", "relative_energy_kcal_per_mol": 0.54}
{"conformer": "3", "shape": "C7-C8-C9-C10 19°; C9-C10-C11-C12 -12°; C10 on C11 equatorial; C15 on C14 equatorial; C18 on C19 equatorial; C13 on C14 equatorial; O20 on C19 equatorial", "relative_energy_kcal_per_mol": 0.57}
{"conformer": "4", "shape": "C7-C8-C9-C10 -152°; C9-C10-C11-C12 122°; C10 on C11 equatorial; C15 on C14 equatorial; C18 on C19 equatorial; C13 on C14 equatorial; O20 on C19 equatorial", "relative_energy_kcal_per_mol": 1.26}
{"conformer": "5", "shape": "C7-C8-C9-C10 155°; C9-C10-C11-C12 122°; C10 on C11 equatorial; C15 on C14 equatorial; C18 on C19 equatorial; C13 on C14 equatorial; O20 on C19 equatorial", "relative_energy_kcal_per_mol": 1.38}

C#COB(O)[C@@]1(C(F)F)[C@@H](CCC)CCN[C@H]1C#Cc1nnn[nH]1

{"conformer": "1", "shape": "C2-O3-B4-O5 -12°; O3-B4-O5-H26 165°; O3-B4-C6-C7 -12°; B4-C6-C7-F8 66°; C6-C10-C11-C12 -174°; B4 on C6 axial; C7 on C6 equatorial; C11 on C10 equatorial; C18 on C17 equatorial; hydrogen bond O5-H···N16 1.92 Å", "relative_energy_kcal_per_mol": 0.00}
{"conformer": "2", "shape": "C2-O3-B4-O5 1°; O3-B4-O5-H26 1°; O3-B4-C6-C7 -79°; B4-C6-C7-F8 66°; C6-C10-C11-C12 -151°; B4 on C6 equatorial; C7 on C6 axial; C11 on C10 axial; C18 on C17 axial", "relative_energy_kcal_per_mol": 5.00}
{"conformer": "3", "shape": "C2-O3-B4-O5 -3°; O3-B4-O5-H26 1°; O3-B4-C6-C7 108°; B4-C6-C7-F8 73°; C6-C10-C11-C12 -53°; B4 on C6 equatorial; C7 on C6 axial; C11 on C10 axial; C18 on C17 axial", "relative_energy_kcal_per_mol": 5.85}
{"conformer": "4", "shape": "C2-O3-B4-O5 -9°; O3-B4-O5-H26 2°; O3-B4-C6-C7 3°; B4-C6-C7-F8 60°; C6-C10-C11-C12 -163°; B4 on C6 axial; C7 on C6 equatorial; C11 on C10 equatorial; C18 on C17 equatorial", "relative_energy_kcal_per_mol": 6.51}
{"conformer": "5", "shape": "C2-O3-B4-O5 -1°; O3-B4-O5-H26 3°; O3-B4-C6-C7 -10°; B4-C6-C7-F8 178°; C6-C10-C11-C12 -169°; B4 on C6 axial; C7 on C6 equatorial; C11 on C10 equatorial; C18 on C17 equatorial", "relative_energy_kcal_per_mol": 7.50}